**Geometry, computed (isolated molecules, Å, at the energy minimum)**

11
C2H7NO
H 1.5328 -0.3395 1.3547
H -0.0836 0.6506 -2.2955
C 0.5989 0.2114 1.5048
H -1.5909 0.5799 -1.6798
H -0.9463 -1.0696 -0.1095
C -0.2190 -0.4090 -0.5915
O 0.0748 0.6729 0.2813
H -0.1110 -0.4435 2.0199
N -0.7475 0.0454 -1.8332
H 0.6969 -0.9789 -0.7766
H 0.7950 1.0804 2.1252
SMILES: COCN